Isomers, computed (isolated molecules, 298.15 K, ±0.6 kcal/mol)

**C11H17ClN2O**

isomer                                     ΔH relative to the lowest isomer listed (kcal/mol)
CC(C)(C)[C@@H](O)Cc1cncc(Cl)c1N            0.0
CN(C)[C@@]1(C#CC=O)C[C@@H](CN)[C@H](Cl)C1  67.8

**C8H10BClO2**

isomer                    ΔH relative to the lowest isomer listed (kcal/mol)
OB(O)[C@@H](CCl)c1ccccc1  1.6
OB(O)CCc1ccc(Cl)cc1       1.6
OB(O)[C@@H](Cl)Cc1ccccc1  0.1
OB(O)C[C@@H](Cl)c1ccccc1  0.0